Electron affinities of radicals, computed (gas phase, 298.15 K, ±0.5 kcal/mol)

radical: anion, electron affinity (kcal/mol)
CO[C](C#N)CN(C)C: CO[C-](C#N)CN(C)C, 29.4